Calculated positions (Å), displacements from the relaxed shape (Å), forces (kcal/mol/Å, ±0.2) and work on the way back, half of force times distance (kcal/mol), distorted molecules. Atoms in the order of the SMILES, hydrogens last

CS(=O)(=O)C=C=CCN

atom x y z dx dy dz Fx Fy Fz work
C1 -1.471 2.473 -1.260 -0.010 0.004 -0.034 0.2 14.8 -0.5 0.0
S2 -1.527 0.735 -1.084 0.005 0.025 0.016 -18.6 -43.1 -43.1 0.9
O3 -0.417 0.148 -1.814 -0.008 -0.026 -0.004 -14.3 16.8 14.1 0.2
O4 -2.877 0.295 -1.421 -0.012 -0.004 0.002 28.3 14.2 12.5 0.2
C5 -1.288 0.405 0.608 0.017 0.000 -0.016 10.6 8.8 3.4 -0.1
C6 -0.089 0.053 1.006 0.040 0.035 -0.033 -118.2 31.5 -29.0 1.3
C7 1.026 -0.382 1.298 -0.045 0.024 -0.027 139.6 -35.9 32.4 4.0
C8 1.511 -1.811 1.142 0.033 0.033 -0.016 -33.8 -19.2 -7.0 0.8
N9 2.489 -1.925 0.074 0.020 -0.022 -0.014 -23.5 57.0 -1.3 0.9
H10 -1.656 2.738 -2.317 -0.003 0.034 -0.047 3.2 -7.3 13.4 0.4
H11 -2.232 2.915 -0.617 -0.001 0.014 -0.023 -0.6 -1.8 -3.1 0.0
H12 -0.491 2.800 -0.924 -0.021 -0.003 0.008 1.9 2.0 -3.9 0.0
H13 -2.148 0.529 1.233 0.038 0.027 -0.011 -6.2 -1.5 6.5 0.2
H14 1.809 0.314 1.611 -0.027 0.011 -0.008 -5.1 -0.6 -1.4 -0.1
H15 1.959 -2.199 2.044 0.012 -0.005 -0.033 2.5 5.3 10.3 0.2
H16 0.581 -2.411 0.977 -0.004 0.039 -0.006 14.4 3.9 0.2 0.0
H17 2.029 -1.628 -0.785 -0.005 0.018 0.005 8.5 -6.3 1.0 0.1
H18 2.825 -2.833 -0.017 0.002 0.012 -0.005 11.3 -38.8 -4.6 0.2

Sum of the work: 9.2 kcal/mol. Energy above the relaxed shape: 8.9 kcal/mol

C=C(C)[C@H](O)[C@@H](O)CC(=O)OC

atom x y z dx dy dz Fx Fy Fz work
C1 -1.278 1.534 2.525 -0.017 -0.005 0.068 60.8 -10.6 -120.6 4.6
C2 -0.341 1.123 1.580 -0.017 0.022 -0.033 -22.3 -15.6 83.4 1.4
C3 0.795 0.187 2.045 -0.012 -0.030 -0.003 13.8 64.0 -16.8 1.0
C4 -0.366 1.501 0.156 -0.021 -0.009 -0.006 15.8 50.0 -21.0 0.3
O5 -0.807 2.861 -0.048 -0.028 0.010 -0.097 92.7 -47.7 297.4 16.0
C6 -1.246 0.652 -0.661 0.052 0.009 0.010 -97.1 55.9 -33.8 2.4
O7 -1.346 1.128 -2.066 0.015 -0.027 -0.072 -121.1 40.2 105.7 5.3
C8 -1.021 -0.741 -0.656 -0.040 0.106 0.010 -25.9 -137.5 13.5 6.7
C9 0.212 -1.134 -1.251 -0.136 0.033 0.043 159.4 20.0 -97.7 12.6
O10 0.805 -0.460 -2.193 -0.080 0.040 -0.043 -53.4 -63.3 79.5 0.8
O11 0.849 -2.243 -0.713 -0.020 0.058 0.107 -6.8 4.6 -21.3 0.9
C12 2.100 -2.733 -1.358 -0.013 -0.044 0.066 -56.0 96.7 -94.6 4.9
H13 -1.220 1.278 3.500 0.032 0.030 0.002 3.1 -19.3 65.0 0.2
H14 -1.983 2.200 2.149 0.046 -0.021 0.026 -31.1 25.5 -2.1 1.0
H15 0.675 -0.083 3.073 -0.018 -0.006 -0.016 -1.3 -0.9 13.2 0.1
H16 1.755 0.794 1.912 -0.001 0.049 -0.027 -23.3 -22.6 7.1 0.6
H17 0.891 -0.692 1.468 0.010 -0.001 0.022 2.2 -21.9 -16.9 0.2
H18 0.634 1.450 -0.257 -0.033 0.039 -0.006 12.2 -4.1 1.3 0.3
H19 -1.062 2.972 -0.814 -0.039 0.005 0.062 -89.3 30.3 -278.1 6.8
H20 -2.282 0.792 -0.196 0.011 0.008 0.051 26.2 3.3 -21.3 0.4
H21 -0.605 0.874 -2.458 -0.058 0.004 -0.028 121.1 -43.3 -62.7 2.7
H22 -1.006 -1.260 0.339 0.017 -0.003 -0.001 -10.5 19.3 -13.1 0.1
H23 -1.747 -1.412 -1.299 -0.007 -0.051 -0.040 14.4 38.8 28.0 1.6
H24 2.383 -3.630 -1.044 0.006 0.000 -0.085 6.8 -86.4 42.6 1.8
H25 2.019 -2.761 -2.532 0.030 0.046 -0.036 -7.5 1.6 53.1 1.0
H26 2.878 -2.044 -1.185 0.007 -0.109 0.046 17.1 22.8 10.2 0.9

Sum of the work: 74.7 kcal/mol. Energy above the relaxed shape: 71.0 kcal/mol